## Isomers (calculated, isolated molecules, 298.15 K)

### C8H12O3 (±0.02 eV)

isomer                      ΔH relative to the lowest isomer listed (eV)
CCC(=O)/C=C/COC(C)=O        0.000
O=C[C@@H]1CC[C@H](CCO)C1=O  0.110
COC(=O)CC(=O)CC1CC1         0.563
C=CCCC(=O)OC[C@@H]1CO1      1.435
CC#C[C@@H](O)CC(=O)CCO      1.622
C#CC(C[C@@H]1CO1)(OC)OC     3.703

### C7H10N2O4 (±0.01 eV)

isomer                              ΔH relative to the lowest isomer listed (eV)
CC(=O)N[C@@H]1C(=O)N[C@H]1OC(C)=O   0.000
CC(=O)N[C@@H]1C(=O)N[C@@H]1OC(C)=O  0.018

### C7H10O4 (±0.009 eV)

isomer                ΔH relative to the lowest isomer listed (eV)
CC(=O)OCC(=O)/C=C/CO  0.000
CC(=O)OCC(=O)/C=C\CO  0.024